**Calculated electron affinities of radicals (isolated molecules, 298.15 K, from a machine-learned potential, ±0.02 eV)**

radical: anion; electron affinity (eV)
- [NH]N1CC(N)CC1=O: [NH-]N1CC(N)CC1=O; 1.028
- [NH]C1CC(=O)N(N)C1: [NH-]C1CC(=O)N(N)C1; 1.386
- C=CC[C](C#N)CCC: C=CC[C-](C#N)CCC; 1.397
- NC1[CH]C(=O)N(N)C1: NC1[CH-]C(=O)N(N)C1; 1.832
- [CH2]C(=O)OCCC=O: [CH2-]C(=O)OCCC=O; 2.034
- CS[CH]C(=O)CCl: CS[CH-]C(=O)CCl; 2.218
- CSCC(=O)[CH]Cl: CSCC(=O)[CH-]Cl; 2.231
- CC(=O)OC[CH]C=O: CC(=O)OC[CH-]C=O; 2.264
- O=C[CH]OB(O)O: O=C[CH-]OB(O)O; 2.321
- O=C(O)[CH]C(O)C(O)F: O=C(O)[CH-]C(O)C(O)F; 2.575
- C=C(C)CC(C#N)=N[O]: C=C(C)CC(C#N)=N[O-]; 2.670
- [C]#Cc1ccc(F)cn1: [C-]#Cc1ccc(F)cn1; 3.444
- [O]C(F)C(O)CC(=O)O: O=C(O)CC(O)C([O-])F; 3.690
- [O]B(O)OCC=O: O=CCOB([O-])O; 3.727
- [O]C(=O)CC(O)C(O)F: O=C([O-])CC(O)C(O)F; 4.391